Heats of reaction (computed, gas phase, 298.15 K, ±0.03 eV)

reaction: type; heat of reaction (eV)
CC(=O)NCC(Cl)CCC(C)(C)C + ClCl → CC(=O)NCC(Cl)CC(Cl)C(C)(C)C + Cl: chlorination of a saturated carbon; -1.381
CC(=O)NCC(Cl)CCC(C)(C)C → CC(=O)NC=CCCC(C)(C)C + Cl: loss of hydrogen chloride; 0.678
COC(=O)CC(C)O[N+](=O)[O-] + C → CC + COC(=O)CCO[N+](=O)[O-]: exchange of groups with methane; 0.291
COC(=O)CC(C)O[N+](=O)[O-] + O → CC(CC(=O)O)O[N+](=O)[O-] + CO: hydrolysis of the C(=O)-O bond; 0.223
C#CCOP(=O)(O)OC + C → C#C + CCOP(=O)(O)OC: exchange of groups with methane; 0.077
C#CCOP(=O)(O)OC + O → C#CCOP(=O)(O)O + CO: hydrolysis of the phosphate; 0.135